Geometry of COCCC=C=CC(F)(F)F, C7H9F3O (calculated, gas phase, Å, at the energy minimum)

Rotational constants (GHz): 3.607, 0.324, 0.320

20
COCCC=C=CC(F)(F)F C7H9F3O
C -2.30 1.51 0.95
C 0.05 0.66 0.16
H 3.95 -1.95 0.61
H 2.48 -2.86 1.02
O 2.24 -1.16 -0.14
C -2.91 2.76 0.42
F -2.12 3.39 -0.46
C -1.12 1.08 0.56
H -2.90 0.97 1.67
C 2.99 -2.30 0.23
H 0.93 0.98 0.70
C 0.97 -1.52 -0.64
H 3.16 -2.96 -0.62
F -3.18 3.62 1.41
H -0.72 -0.50 -1.46
F -4.07 2.50 -0.20
H 0.41 -2.07 0.13
H 0.83 0.27 -1.78
C 0.24 -0.25 -1.02
H 1.08 -2.17 -1.51